## Bond dissociation enthalpy by substituent, calculated (isolated molecules, 298.15 K, ±1.8 kJ/mol)

{"substituent": "benzyl", "molecule": "O=C(O)BCCc1ccccc1", "product": "O=C(O)B[CH]Cc1ccccc1 + [H]", "bond_dissociation_enthalpy_kj_per_mol": 371}
{"substituent": "allyl", "molecule": "C=CCCBC(=O)O", "product": "C=CC[CH]BC(=O)O + [H]", "bond_dissociation_enthalpy_kj_per_mol": 375}
{"substituent": "isopropyl", "molecule": "CC(C)CBC(=O)O", "product": "CC(C)[CH]BC(=O)O + [H]", "bond_dissociation_enthalpy_kj_per_mol": 376}
{"substituent": "formyl", "molecule": "O=CCBC(=O)O", "product": "O=C[CH]BC(=O)O + [H]", "bond_dissociation_enthalpy_kj_per_mol": 377}
{"substituent": "H", "molecule": "CBC(=O)O", "product": "[CH2]BC(=O)O + [H]", "bond_dissociation_enthalpy_kj_per_mol": 397}
{"substituent": "trimethylsilyl", "molecule": "C[Si](C)(C)CBC(=O)O", "product": "C[Si](C)(C)[CH]BC(=O)O + [H]", "bond_dissociation_enthalpy_kj_per_mol": 406}